Calculated tautomers (gas phase, 298.15 K, machine-learned potential, ±2 kJ/mol)

| tautomer A | tautomer B | ΔH (A to B) (kJ/mol) | ΔG (A to B) (kJ/mol) |
| --- | --- | --- | --- |
| CS(=O)(=O)c1cc[nH]c(=O)c1 | CS(=O)(=O)c1ccnc(O)c1 | -4 | -4 |
| N=C(O)c1ccnc(CO)n1 | NC(=O)c1ccnc(CO)n1 | -49 | -51 |